## Conformers, calculated (gas phase, atoms numbered as in the SMILES, hydrogens last, ±0.004 eV)

### COCOCCc1ccccc1

conformer: shape, energy above the lowest (eV)
1: C1-O2-C3-O4 -63°; O2-C3-O4-C5 -67°; C3-O4-C5-C6 162°; O4-C5-C6-C7 -64°; C5-C6-C7-C8 94°, 0.000
2: C1-O2-C3-O4 -67°; O2-C3-O4-C5 -69°; C3-O4-C5-C6 179°; O4-C5-C6-C7 179°; C5-C6-C7-C8 -92°, 0.040
3: C1-O2-C3-O4 65°; O2-C3-O4-C5 70°; C3-O4-C5-C6 110°; O4-C5-C6-C7 -63°; C5-C6-C7-C8 -85°, 0.060

### CC[C@H]1COOO1

1: C1-C2-C3-C4 180°, 0.000
2: C1-C2-C3-C4 -177°, 0.012
3: C1-C2-C3-C4 71°, 0.019
4: C1-C2-C3-C4 -54°, 0.034

### CC/C=C/C(=O)CN

1: C1-C2-C3-C4 0°; C3-C4-C5-O6 0°; C4-C5-C7-N8 180°; C5-C7-N8-H18 58°, 0.000
2: C1-C2-C3-C4 0°; C3-C4-C5-O6 -180°; C4-C5-C7-N8 180°; C5-C7-N8-H18 57°, 0.005
3: C1-C2-C3-C4 119°; C3-C4-C5-O6 0°; C4-C5-C7-N8 180°; C5-C7-N8-H18 -58°, 0.006
4: C1-C2-C3-C4 -1°; C3-C4-C5-O6 178°; C4-C5-C7-N8 -170°; C5-C7-N8-H18 -23°, 0.040
5: C1-C2-C3-C4 -122°; C3-C4-C5-O6 179°; C4-C5-C7-N8 -169°; C5-C7-N8-H18 -24°, 0.042